**Computed heats of reaction (isolated molecules, 298.15 K, machine-learned potential, ±0.8 kcal/mol)**

reaction	type	reaction enthalpy (kcal/mol)	Gibbs energy of reaction (kcal/mol)	log10 K
O=C1CC(Cc2ccccc2)CCN1Br + ClCl → O=C1CC(Cc2ccccc2Cl)CCN1Br + Cl	chlorination of the aromatic ring	-29.8	-28.5	20.9
O=C1CC(Cc2ccccc2)CCN1Br + C → CC1CCN(Br)C(=O)C1 + Cc1ccccc1	exchange of groups with methane	3.4	0.0	-0.0
O=C1CC(Cc2ccccc2)CCN1Br + ClCl → O=C1CC(Cc2ccccc2)C(Cl)CN1Br + Cl	chlorination of a saturated carbon	-30.2	-29.3	21.5
O=C1CC(Cc2ccccc2)CCN1Br + ClCl → O=C1CC(Cc2ccc(Cl)cc2)CCN1Br + Cl	chlorination of the aromatic ring	-29.2	-28.5	20.9
CSCCC(CCN)N(C)C + ClCl → CSCCC(CC(N)Cl)N(C)C + Cl	chlorination of a saturated carbon	-34.7	-34.5	25.3
CSCCC(CCN)N(C)C + OO → CN(C)C(CCN)CCS(C)=O + O	oxidation of the sulfur atom with hydrogen peroxide	-53.7	-53.1	38.9
CSCCC(CCN)N(C)C + ClCl → CSCCC(CCN)N(C)CCl + Cl	chlorination of a saturated carbon	-35.2	-36.3	26.6
CSCCC(CCN)N(C)C + C → CCC(CCN)N(C)C + CSC	exchange of groups with methane	3.1	-0.1	0.1